Conformers of FC(F)CCCc1ccc(Cl)cc1 (computed, isolated molecules, atoms numbered as in the SMILES, hydrogens last, machine-learned potential, ±0.004 eV)

| conformer | shape | relative energy (eV) |
| --- | --- | --- |
| 1 | F1-C2-C4-C5 -60°; C2-C4-C5-C6 179°; C4-C5-C6-C7 62°; C5-C6-C7-C8 69° | 0.000 |
| 2 | F1-C2-C4-C5 64°; C2-C4-C5-C6 -179°; C4-C5-C6-C7 -179°; C5-C6-C7-C8 -85° | 0.007 |
| 3 | F1-C2-C4-C5 -49°; C2-C4-C5-C6 -71°; C4-C5-C6-C7 -60°; C5-C6-C7-C8 -72° | 0.015 |
| 4 | F1-C2-C4-C5 60°; C2-C4-C5-C6 81°; C4-C5-C6-C7 -63°; C5-C6-C7-C8 -64° | 0.032 |
| 5 | F1-C2-C4-C5 -48°; C2-C4-C5-C6 -66°; C4-C5-C6-C7 -173°; C5-C6-C7-C8 -84° | 0.048 |